**Computed vibrations (isolated molecules, harmonic)**

CS[C@H]1CCC[C@H]2C[C@@H](Nc3ccccc3)C[C@H](C=O)[C@H]2C1, C19H27NOS:

Frequencies (harmonic, cm-1): 24, 38, 51, 64, 75, 78, 98, 118, 144, 152, 168, 179, 203, 216, 234, 260, 281, 294, 316, 322, 333, 371, 386, 396, 419, 432, 452, 471, 492, 522, 550, 571, 623, 629, 642, 698, 708, 741, 762, 775, 782, 839, 842, 846, 853, 873, 882, 901, 906, 920, 961, 974, 977, 978, 988, 994, 995, 997, 1010, 1027, 1045, 1050, 1076, 1087, 1102, 1105, 1125, 1134, 1148, 1151, 1170, 1172, 1181, 1206, 1211, 1218, 1248, 1257, 1268, 1276, 1284, 1299, 1304, 1321, 1337, 1341, 1350, 1352, 1360, 1368, 1369, 1379, 1381, 1390, 1392, 1399, 1402, 1412, 1421, 1428, 1467, 1477, 1481, 1486, 1488, 1492, 1498, 1500, 1508, 1526, 1544, 1636, 1656, 1774, 2896, 2985, 2987, 3000, 3003, 3008, 3013, 3016, 3017, 3030, 3039, 3042, 3046, 3056, 3067, 3075, 3078, 3082, 3106, 3126, 3142, 3163, 3180, 3189, 3200, 3209, 3599
Zero-point energy: 269.1 kcal/mol
Entropy at 298.15 K (vibrations below 60 cm^-1 counted as 60): 630.3 J/(mol K)
Rotational constants (GHz): 0.547, 0.110, 0.109

CS[C@H]1CCC[C@H]2C[C@@H](Nc3ccccc3)C[C@H](C=O)[C@@H]2C1, C19H27NOS:

Frequencies (harmonic, cm-1): 26, 30, 36, 42, 64, 78, 111, 112, 141, 152, 168, 182, 208, 239, 251, 256, 280, 296, 304, 333, 339, 383, 400, 413, 416, 439, 456, 483, 508, 525, 570, 571, 622, 632, 638, 702, 731, 744, 764, 785, 802, 823, 830, 842, 847, 867, 883, 888, 892, 929, 933, 971, 974, 975, 985, 991, 1005, 1011, 1020, 1049, 1058, 1060, 1069, 1092, 1096, 1110, 1115, 1130, 1153, 1154, 1170, 1178, 1183, 1199, 1203, 1214, 1241, 1258, 1269, 1279, 1289, 1300, 1307, 1320, 1332, 1337, 1340, 1346, 1356, 1360, 1364, 1382, 1386, 1391, 1395, 1398, 1405, 1411, 1415, 1434, 1471, 1476, 1480, 1484, 1490, 1493, 1496, 1498, 1510, 1531, 1543, 1638, 1655, 1768, 2924, 2986, 2996, 3004, 3005, 3014, 3016, 3019, 3025, 3029, 3034, 3043, 3063, 3067, 3070, 3074, 3084, 3086, 3098, 3130, 3144, 3163, 3181, 3190, 3202, 3210, 3562
Zero-point energy: 269.3 kcal/mol
Entropy at 298.15 K (vibrations below 60 cm^-1 counted as 60): 628.3 J/(mol K)
Rotational constants (GHz): 0.576, 0.118, 0.111

CS[C@H]1CCC[C@H]2CC[C@@]2([C@@H](C(N)=O)N(CN)c2cc[nH]c2)S1, C16H26N4OS2:

Frequencies (harmonic, cm-1): 23, 33, 50, 59, 70, 82, 90, 109, 118, 136, 148, 163, 182, 187, 194, 218, 232, 249, 258, 278, 287, 298, 315, 324, 337, 351, 375, 385, 407, 430, 474, 493, 508, 522, 567, 595, 610, 627, 640, 645, 682, 702, 717, 734, 742, 754, 783, 805, 824, 832, 836, 866, 875, 898, 902, 919, 930, 938, 967, 972, 979, 988, 1001, 1010, 1021, 1040, 1053, 1054, 1086, 1096, 1104, 1124, 1136, 1144, 1148, 1153, 1170, 1203, 1213, 1227, 1231, 1249, 1258, 1267, 1273, 1283, 1306, 1313, 1318, 1320, 1338, 1355, 1361, 1371, 1377, 1383, 1395, 1407, 1416, 1421, 1442, 1473, 1478, 1481, 1488, 1491, 1495, 1497, 1501, 1514, 1535, 1626, 1642, 1667, 1736, 3018, 3022, 3024, 3025, 3033, 3052, 3058, 3063, 3065, 3068, 3073, 3090, 3093, 3111, 3123, 3130, 3138, 3143, 3250, 3268, 3274, 3355, 3484, 3572, 3664, 3698
Zero-point energy: 262.0 kcal/mol
Entropy at 298.15 K (vibrations below 60 cm^-1 counted as 60): 671.4 J/(mol K)
Rotational constants (GHz): 0.273, 0.242, 0.173